**Enthalpies of isomers, computed (gas phase, 298.15 K)**

C17H15F (±0.03 eV):

isomer: relative enthalpy (eV)
- Cc1ccc([C@H]2C=C(c3ccc(F)cc3)C2)cc1: 0.000
- Fc1ccc(C2=C[C@H](Cc3ccccc3)C2)cc1: 0.086
- Fc1ccc([C@H]2C=C(Cc3ccccc3)C2)cc1: 0.210

C3H3ClN2 (±0.007 eV):

- N#CC/N=C\Cl: 0.000
- N#CC/N=C/Cl: 0.125

C16H25NO2S2 (±0.04 eV):

- O=C(N[C@]12CCC[C@H]1S[C@@H]1COCC[C@H]1C2)[C@H]1CCCS1: 0.000
- O=C([C@H]1C[C@]23CCC[C@H]2CN[C@@H]3S1)[C@@H]1CSC[C@H]1CCO: 0.655
- C[C@H]1CCC[C@H]2[C@@H](CC1)CC[C@@H]2S(=O)(=O)c1cc(N)cs1: 1.118
- CS[C@]1(O)CCCC[C@H]1C#C[C@@]12CSCC[C@H]1O[C@H](N)C2: 1.918
- CN(C)[C@H]1CC[C@H](Sc2ccoc2)[C@]2(CCO)SCC[C@H]12: 2.030

C13H18N2O3S2 (±0.013 eV):

- C=Cc1c(S(C)(=O)=O)nsc1N[C@H]1CCO[C@H]2CC[C@@H]12: 0.000
- C=Cc1c(S(C)(=O)=O)nsc1N[C@H]1CCO[C@@H]2CC[C@@H]21: 0.029
- C=Cc1c(S(C)(=O)=O)nsc1N[C@H]1CCO[C@H]2CC[C@H]12: 0.297
- C=Cc1c(S(C)(=O)=O)nsc1N[C@H]1CCO[C@@H]2CC[C@H]21: 0.319

C7H14N2O (±0.009 eV):

- C=C[C@H](CN)O/C=C/CN: 0.000
- C=C[C@H](CN)O/C=C\CN: 0.006

C10H20ClO2PS3 (±0.012 eV):

- CC(C)(CCl)[C@H]1SC[C@@H]1[P@@](CS)CS(C)(=O)=O: 0.000
- CC(C)(CCl)[C@H]1SC[C@@H]1[P@](CS)CS(C)(=O)=O: 0.039
- CC(C)(CCl)[C@H]1SC[C@H]1[P@](CS)CS(C)(=O)=O: 0.136
- CC(C)(CCl)[C@H]1SC[C@H]1[P@@](CS)CS(C)(=O)=O: 0.190

C11H18N4O2S (±0.012 eV):

- CO[C@H]1CC[C@H](Cc2nncs2)[C@H](NC(C)=O)N1: 0.000
- CO[C@H]1CC[C@@H](Cc2nncs2)[C@H](NC(C)=O)N1: 0.030
- CO[C@H]1CC[C@H](Cc2nncs2)[C@@H](NC(C)=O)N1: 0.067
- CO[C@H]1CC[C@@H](Cc2nncs2)[C@@H](NC(C)=O)N1: 0.082

C12H16N2O2 (±0.03 eV):

- CC(=O)[C@H](N)C(=O)NCCc1ccccc1: 0.000
- CC(=O)C[C@H](N)C(=O)NCc1ccccc1: 0.035
- CC(=O)CNC(=O)[C@H](N)Cc1ccccc1: 0.063
- O=C(O)N1CCN(Cc2ccccc2)CC1: 0.128
- NC(=O)N1CCO[C@H](Cc2ccccc2)C1: 0.181
- NC(=O)[C@H]1CN(Cc2ccccc2)CCO1: 0.611
- CC(=O)N[C@H]1CN(c2ccccc2)CCO1: 0.697
- C=C(C)CNC(=O)[C@H](N)Oc1ccccc1: 0.989
- C=CC[C@H](N)C(=O)NCOc1ccccc1: 1.110
- C=C[C@H](N)C(=O)NCc1ccc(OC)cc1: 1.274
- CC(=O)NN1CCO[C@H](c2ccccc2)C1: 1.533
- CC(=O)ON1CCN(c2ccccc2)CC1: 2.124